Conformers of CN[C@@H]1N[C@@]2(B(O)O)N[C@@H](CCl)O[C@H]2[C@H]1F, calculated (isolated molecules, atoms numbered as in the SMILES, hydrogens last, machine-learned potential, ±0.1 kcal/mol)

conformer,shape,ΔE (kcal/mol)
1,C1-N2-C3-N4 -70°; N4-C5-B6-O7 170°; C5-B6-O7-H23 180°; C5-B6-O8-H24 5°; N9-C10-C11-Cl12 -70°; hydrogen bond O8-H···N4 2.10 Å,0.00
2,C1-N2-C3-N4 -167°; N4-C5-B6-O7 -13°; C5-B6-O7-H23 5°; C5-B6-O8-H24 180°; N9-C10-C11-Cl12 -70°; hydrogen bond O7-H···N4 2.15 Å,0.87
3,C1-N2-C3-N4 -177°; N4-C5-B6-O7 114°; C5-B6-O7-H23 1°; C5-B6-O8-H24 180°; N9-C10-C11-Cl12 53°; hydrogen bond O7-H···N9 2.16 Å,1.33
4,C1-N2-C3-N4 -167°; N4-C5-B6-O7 168°; C5-B6-O7-H23 180°; C5-B6-O8-H24 5°; N9-C10-C11-Cl12 -177°; hydrogen bond O8-H···N4 2.14 Å,1.72
5,C1-N2-C3-N4 -66°; N4-C5-B6-O7 -74°; C5-B6-O7-H23 176°; C5-B6-O8-H24 -177°; N9-C10-C11-Cl12 -174°; hydrogen bond N9-H···O8 2.27 Å,8.11